Computed geometry (isolated molecules, Å, at the energy minimum):

C#CC(=C)/C=C/[SiH3], C6H8Si

15
C6H8Si
H 3.2759 1.4334 1.8484
H -3.0378 -1.4671 -0.1210
H -2.0914 -2.5220 1.8279
C 2.6048 1.1757 1.0671
H 0.5301 0.5256 -2.9438
H -0.9743 -0.3542 -1.3375
Si -2.3111 -1.2325 1.1428
H -3.1321 -0.3839 2.0296
C 1.8540 0.8906 0.1663
C -0.6987 -0.4103 0.7533
C 0.9362 0.5366 -0.8757
H -0.0109 -0.1476 1.5524
H 2.1528 1.2732 -2.4445
C 1.2271 0.7956 -2.1634
C -0.3245 -0.1133 -0.5019

Rotational constants (GHz): 4.182, 1.056, 0.851

C#CC(=C)/C=C\[SiH3], C6H8Si

15
C6H8Si
C -2.4179 -0.7037 -0.7852
H 3.1002 0.2845 1.7916
H -2.9600 -1.4467 -0.2178
H 0.6445 2.2193 -2.3730
H 1.6377 1.9118 0.8414
C -1.1817 -0.3279 -0.4061
C 0.1156 1.4893 -1.8125
H 0.8904 -1.2402 2.1865
C 0.6564 -0.6641 1.2953
H 2.5919 0.1775 -0.5367
Si 2.0338 0.4937 0.7896
C -0.5581 -0.9211 0.7775
C -0.4732 0.6581 -1.1656
H -1.1882 -1.6555 1.2696
H -2.8914 -0.2749 -1.6546

Rotational constants (GHz): 3.368, 1.631, 1.113

C#CC(=C)/C=C\c1ccc(Cl)cc1, C12H9Cl

22
C12H9Cl
H -0.7798 -0.1696 -2.6519
H 1.6908 0.1042 -0.0210
H -0.3135 -2.3990 -2.2551
C -0.0972 -1.7878 1.1007
H -0.5871 -0.8776 3.1200
C -0.2222 0.7311 -0.7641
H 0.9040 -4.1162 -1.1504
C -1.1765 1.7515 -0.7310
C -0.1862 -1.7194 -1.4209
C -0.4186 -0.4175 -1.6600
C 0.9268 0.8677 0.0168
C 0.1285 2.9571 0.8709
C 0.1884 -2.3901 -0.1686
H -1.7618 3.6383 0.1263
H -2.0640 1.6700 -1.3444
C 0.7213 -3.6268 -0.2042
C 1.1080 1.9746 0.8348
Cl 0.3444 4.3395 1.8912
H 0.9744 -4.1518 0.7038
C -0.3615 -1.3152 2.1792
C -1.0163 2.8581 0.0907
H 1.9979 2.0791 1.4372

Rotational constants (GHz): 1.648, 0.368, 0.328

C#CC(=C)/C=C\c1cccs1, C10H8S

19
C10H8S
H 0.3851 3.6075 -2.5965
C 0.1576 2.7642 -1.9638
H -0.7671 0.2911 2.3021
C 1.4154 -0.0340 0.1372
C -1.1111 2.3387 -1.6946
C -1.0858 -0.7026 2.0238
H 2.4748 0.1122 -0.0411
H -1.2252 -4.9626 0.4072
C 1.0800 -1.0930 0.8912
H 1.8816 -1.7442 1.2181
S -1.1267 0.9825 -0.6495
H 2.1979 2.1159 -1.4043
C 1.1320 1.9660 -1.3148
C -0.6670 -2.8381 0.9749
C -0.2760 -1.5012 1.3126
C 0.5983 0.9494 -0.5557
C -0.9567 -3.9702 0.6710
H -2.0403 2.7540 -2.0469
H -2.0667 -1.0355 2.3292

Rotational constants (GHz): 2.222, 0.577, 0.522